Calculated conformers (isolated molecules, atoms numbered as in the SMILES, hydrogens last, ±0.1 kcal/mol):

C[Si](C)(C)/C=C\[C@H]1C[C@@H]1CF

| conformer | shape | energy above the lowest (kcal/mol) |
| --- | --- | --- |
| 1 | C1-Si2-C5-C6 -180°; C5-C6-C7-C8 149°; C8-C9-C10-F11 -148° | 0.00 |
| 2 | C1-Si2-C5-C6 60°; C5-C6-C7-C8 148°; C8-C9-C10-F11 81° | 0.11 |
| 3 | C1-Si2-C5-C6 -82°; C5-C6-C7-C8 80°; C8-C9-C10-F11 79° | 2.70 |
| 4 | C1-Si2-C5-C6 154°; C5-C6-C7-C8 70°; C8-C9-C10-F11 -35° | 3.28 |

O=C(O)CC1(F)CCCCC1

| conformer | shape | energy above the lowest (kcal/mol) |
| --- | --- | --- |
| 1 | O1-C2-O3-H12 0°; O1-C2-C4-C5 0°; C2-C4-C5-F6 180°; C4 on C5 equatorial; F6 on C5 axial | 0.00 |
| 2 | O1-C2-O3-H12 0°; O1-C2-C4-C5 -70°; C2-C4-C5-F6 -172°; C4 on C5 equatorial; F6 on C5 axial | 0.57 |
| 3 | O1-C2-O3-H12 2°; O1-C2-C4-C5 -74°; C2-C4-C5-F6 -54°; C4 on C5 equatorial; F6 on C5 axial | 0.88 |
| 4 | O1-C2-O3-H12 176°; O1-C2-C4-C5 -131°; C2-C4-C5-F6 -65°; C4 on C5 equatorial; F6 on C5 axial | 1.77 |
| 5 | O1-C2-O3-H12 1°; O1-C2-C4-C5 -90°; C2-C4-C5-F6 61°; C4 on C5 equatorial; F6 on C5 axial | 1.83 |

C=C[C@H](N/C=C/C(C)=O)C(=O)O

| conformer | shape | energy above the lowest (kcal/mol) |
| --- | --- | --- |
| 1 | C1-C2-C3-N4 5°; C2-C3-N4-C5 73°; C3-N4-C5-C6 -179°; C5-C6-C7-C8 179°; C2-C3-C10-O11 115° | 0.00 |
| 2 | C1-C2-C3-N4 2°; C2-C3-N4-C5 82°; C3-N4-C5-C6 -7°; C5-C6-C7-C8 -180°; C2-C3-C10-O11 -66° | 0.39 |
| 3 | C1-C2-C3-N4 -10°; C2-C3-N4-C5 169°; C3-N4-C5-C6 -15°; C5-C6-C7-C8 0°; C2-C3-C10-O11 102° | 0.79 |
| 4 | C1-C2-C3-N4 -131°; C2-C3-N4-C5 73°; C3-N4-C5-C6 5°; C5-C6-C7-C8 179°; C2-C3-C10-O11 -94° | 1.37 |
| 5 | C1-C2-C3-N4 1°; C2-C3-N4-C5 84°; C3-N4-C5-C6 -10°; C5-C6-C7-C8 1°; C2-C3-C10-O11 -65° | 1.40 |

C=C[C@H](N/C=C\C(C)=O)C(=O)O

| conformer | shape | energy above the lowest (kcal/mol) |
| --- | --- | --- |
| 1 | C1-C2-C3-N4 5°; C2-C3-N4-C5 79°; C3-N4-C5-C6 -172°; C5-C6-C7-C8 179°; C2-C3-C10-O11 111°; hydrogen bond N4-H···O9 1.94 Å | 0.00 |
| 2 | C1-C2-C3-N4 -122°; C2-C3-N4-C5 64°; C3-N4-C5-C6 -177°; C5-C6-C7-C8 179°; C2-C3-C10-O11 106°; hydrogen bond N4-H···O9 1.94 Å | 0.90 |
| 3 | C1-C2-C3-N4 -126°; C2-C3-N4-C5 -174°; C3-N4-C5-C6 -179°; C5-C6-C7-C8 -180°; C2-C3-C10-O11 100°; hydrogen bond N4-H···O9 1.89 Å | 1.94 |
| 4 | C1-C2-C3-N4 -118°; C2-C3-N4-C5 47°; C3-N4-C5-C6 169°; C5-C6-C7-C8 -179°; C2-C3-C10-O11 -14°; hydrogen bond N4-H···O9 1.89 Å | 2.19 |

CC(=O)NC[Si](C)(C)c1ccccc1C(=O)O

| conformer | shape | energy above the lowest (kcal/mol) |
| --- | --- | --- |
| 1 | C1-C2-N4-C5 -171°; C2-N4-C5-Si6 62°; N4-C5-Si6-C7 133°; C5-Si6-C9-C10 -113°; C13-C14-C15-O16 161° | 0.00 |
| 2 | C1-C2-N4-C5 -174°; C2-N4-C5-Si6 72°; N4-C5-Si6-C7 -1°; C5-Si6-C9-C10 121°; C13-C14-C15-O16 -177° | 0.26 |
| 3 | C1-C2-N4-C5 177°; C2-N4-C5-Si6 -129°; N4-C5-Si6-C7 -87°; C5-Si6-C9-C10 -131°; C13-C14-C15-O16 -150° | 1.88 |
| 4 | C1-C2-N4-C5 180°; C2-N4-C5-Si6 -173°; N4-C5-Si6-C7 174°; C5-Si6-C9-C10 -97°; C13-C14-C15-O16 158°; hydrogen bond N4-H···O16 1.96 Å | 1.91 |

OCC[C@@H]1C=C[C@H](c2cccs2)C=C1

| conformer | shape | energy above the lowest (kcal/mol) |
| --- | --- | --- |
| 1 | H15-O1-C2-C3 72°; O1-C2-C3-C4 -76°; C2-C3-C4-C5 62°; C6-C7-C8-C9 114° | 0.00 |
| 2 | H15-O1-C2-C3 -58°; O1-C2-C3-C4 71°; C2-C3-C4-C5 60°; C6-C7-C8-C9 -52° | 0.47 |
| 3 | H15-O1-C2-C3 180°; O1-C2-C3-C4 179°; C2-C3-C4-C5 63°; C6-C7-C8-C9 118° | 1.11 |
| 4 | H15-O1-C2-C3 178°; O1-C2-C3-C4 57°; C2-C3-C4-C5 -175°; C6-C7-C8-C9 116° | 1.22 |
| 5 | H15-O1-C2-C3 -71°; O1-C2-C3-C4 61°; C2-C3-C4-C5 -174°; C6-C7-C8-C9 116° | 1.99 |